Bond dissociation enthalpies, computed (gas phase, 298.15 K, ±2 kJ/mol)

**O=C(O)NCF**

bond,radicals formed,bond dissociation enthalpy (kJ/mol)
N-H,O=C(O)[N]CF + hydrogen atom ([H]),466
O-H,[O]C(=O)NCF + hydrogen atom ([H]),465
C-O,O=[C]NCF + hydroxyl radical ([OH]),462
C-F,[CH2]NC(=O)O + fluorine atom ([F]),462
C-N,[NH]C(=O)O + [CH2]F,429
C-N,O=[C]O + [NH]CF,422
C-H,O=C(O)N[CH]F + hydrogen atom ([H]),418

**COCC(O)O**

bond,radicals formed,bond dissociation enthalpy (kJ/mol)
O-H,COCC([O])O + hydrogen atom ([H]),438
C-O,COC[CH]O + hydroxyl radical ([OH]),411
C-H,CO[CH]C(O)O + hydrogen atom ([H]),406
C-H,[CH2]OCC(O)O + hydrogen atom ([H]),406
C-H,COC[C](O)O + hydrogen atom ([H]),397
C-C,[CH2]OC + O[CH]O,368
C-O,methoxy radical (C[O]) + [CH2]C(O)O,362
C-O,methyl radical ([CH3]) + [O]CC(O)O,350

**NCc1cc(C(=O)O)cc(F)n1**

bond,radicals formed,bond dissociation enthalpy (kJ/mol)
C-F,NCc1cc(C(=O)O)c[c]n1 + fluorine atom ([F]),528
C-H,NCc1cc(C(=O)O)[c]c(F)n1 + hydrogen atom ([H]),488
C-H,NCc1[c]c(C(=O)O)cc(F)n1 + hydrogen atom ([H]),485
O-H,NCc1cc(C([O])=O)cc(F)n1 + hydrogen atom ([H]),464
C-O,NCc1cc([C]=O)cc(F)n1 + hydroxyl radical ([OH]),462
C-C,NCc1c[c]cc(F)n1 + O=[C]O,438
N-H,[NH]Cc1cc(C(=O)O)cc(F)n1 + hydrogen atom ([H]),418
C-C,[CH2]N + O=C(O)c1c[c]nc(F)c1,396
C-H,N[CH]c1cc(C(=O)O)cc(F)n1 + hydrogen atom ([H]),313
C-N,amino radical ([NH2]) + [CH2]c1cc(C(=O)O)cc(F)n1,312

**C=CCC(=C=O)C(=O)OC**

bond,radicals formed,bond dissociation enthalpy (kJ/mol)
C-H,[CH]=CCC(=C=O)C(=O)OC + hydrogen atom ([H]),465
C-H,C=[C]CC(=C=O)C(=O)OC + hydrogen atom ([H]),454
C-H,[CH2]OC(=O)C(=C=O)CC=C + hydrogen atom ([H]),416
C-C,C=CC[C]=C=O + CO[C]=O,415
C-O,C=CCC([C]=O)=C=O + methoxy radical (C[O]),414
C-C,vinyl radical ([CH]=C) + [CH2]C(=C=O)C(=O)OC,384
C-O,C=CCC(=C=O)C([O])=O + methyl radical ([CH3]),373
C-C,allyl radical ([CH2]C=C) + COC(=O)[C]=C=O,348
C-H,C=C[CH]C(=C=O)C(=O)OC + hydrogen atom ([H]),337

**CC(C)c1ccc2cc(C3CC3)oc2c1**

bond,radicals formed,bond dissociation enthalpy (kJ/mol)
C-C,CC(C)c1ccc2c[c]oc2c1 + [CH]1CC1,512
C-H,CC(C)c1ccc2[c]c(C3CC3)oc2c1 + hydrogen atom ([H]),503
C-H,CC(C)c1[c]c2oc(C3CC3)cc2cc1 + hydrogen atom ([H]),480
C-H,CC(C)c1c[c]c2cc(C3CC3)oc2c1 + hydrogen atom ([H]),473
C-H,CC(C)c1[c]cc2cc(C3CC3)oc2c1 + hydrogen atom ([H]),470
C-H,CC(C)c1ccc2cc(C3[CH]C3)oc2c1 + hydrogen atom ([H]),455
C-C,isopropyl radical (C[CH]C) + [c]1ccc2cc(C3CC3)oc2c1,425
C-H,[CH2]C(C)c1ccc2cc(C3CC3)oc2c1 + hydrogen atom ([H]),425
C-H,CC(C)c1ccc2cc([C]3CC3)oc2c1 + hydrogen atom ([H]),401
C-H,C[C](C)c1ccc2cc(C3CC3)oc2c1 + hydrogen atom ([H]),360
C-C,methyl radical ([CH3]) + C[CH]c1ccc2cc(C3CC3)oc2c1,319

**c1cc2c(cc1COC1CCCCN1)SCCC2**

bond,radicals formed,bond dissociation enthalpy (kJ/mol)
C-H,[c]1cc2c(cc1COC1CCCCN1)SCCC2 + hydrogen atom ([H]),473
C-H,[c]1c(COC2CCCCN2)ccc2c1SCCC2 + hydrogen atom ([H]),472
C-H,[c]1cc(COC2CCCCN2)cc2c1CCCS2 + hydrogen atom ([H]),468
C-H,[CH]1CCCNC1OCc1ccc2c(c1)SCCC2 + hydrogen atom ([H]),422
C-H,[CH]1CCC(OCc2ccc3c(c2)SCCC3)NC1 + hydrogen atom ([H]),419
C-C,[c]1ccc2c(c1)SCCC2 + [CH2]OC1CCCCN1,419
C-H,[CH]1CCNC(OCc2ccc3c(c2)SCCC3)C1 + hydrogen atom ([H]),416
N-H,c1cc2c(cc1COC1CCCC[N]1)SCCC2 + hydrogen atom ([H]),412
C-H,[CH]1CSc2cc(COC3CCCCN3)ccc2C1 + hydrogen atom ([H]),412
C-H,c1cc2c(cc1CO[C]1CCCCN1)SCCC2 + hydrogen atom ([H]),395
C-H,[CH]1CCCC(OCc2ccc3c(c2)SCCC3)N1 + hydrogen atom ([H]),388
C-H,[CH]1CCc2ccc(COC3CCCCN3)cc2S1 + hydrogen atom ([H]),383
C-O,[O]Cc1ccc2c(c1)SCCC2 + [CH]1CCCCN1,357
C-H,[CH]1CCSc2cc(COC3CCCCN3)ccc21 + hydrogen atom ([H]),355
C-H,[CH](OC1CCCCN1)c1ccc2c(c1)SCCC2 + hydrogen atom ([H]),355
C-O,[CH2]c1ccc2c(c1)SCCC2 + [O]C1CCCCN1,309

**CC(O)(C#N)c1ccc(F)cc1**

bond,radicals formed,bond dissociation enthalpy (kJ/mol)
C-F,CC(O)(C#N)c1cc[c]cc1 + fluorine atom ([F]),530
C-H,CC(O)(C#N)c1c[c]c(F)cc1 + hydrogen atom ([H]),483
C-H,CC(O)(C#N)c1[c]cc(F)cc1 + hydrogen atom ([H]),476
O-H,CC([O])(C#N)c1ccc(F)cc1 + hydrogen atom ([H]),454
C-H,[CH2]C(O)(C#N)c1ccc(F)cc1 + hydrogen atom ([H]),437
C-C,C[C](O)c1ccc(F)cc1 + [C]#N,426
C-C,C[C](O)C#N + Fc1cc[c]cc1,374
C-O,C[C](C#N)c1ccc(F)cc1 + hydroxyl radical ([OH]),316
C-C,methyl radical ([CH3]) + N#C[C](O)c1ccc(F)cc1,291